**Reaction enthalpies from bond strengths (computed, gas phase, 298.15 K, bond dissociation enthalpies in kJ/mol, from a machine-learned potential, ±2 kJ/mol)**

NC(=O)C1CC(Br)OC1=O + C (methane) -> CNC(=O)C1CC(Br)OC1=O + [H][H] (hydrogen)
Broken: N-H in NC(=O)C1CC(Br)OC1=O 482.5, C-H in C (methane) 438.0
Formed: N-C in CNC(=O)C1CC(Br)OC1=O 411.2, H-H in [H][H] (hydrogen) 435.4
ΔH = 920.5 - 846.6 = 73.9 kJ/mol

NC(=O)C1CC(C(N)=O)C(=O)O1 + OO (hydrogen peroxide) -> NO (hydroxylamine) + NC(=O)C1CC(C(=O)O)C(=O)O1
Broken: N-C in NC(=O)C1CC(C(N)=O)C(=O)O1 436.4, O-O in OO (hydrogen peroxide) 209.5
Formed: N-O in NO (hydroxylamine) 265.9, C-O in NC(=O)C1CC(C(=O)O)C(=O)O1 463.8
ΔH = 645.9 - 729.7 = -83.8 kJ/mol

NC(=O)C1CC(C2CC2)OC1=O + N (ammonia) -> NN (hydrazine) + O=CC1CC(C2CC2)OC1=O
Broken: N-C in NC(=O)C1CC(C2CC2)OC1=O 436.0, N-H in N (ammonia) 448.6
Formed: N-N in NN (hydrazine) 273.5, C-H in O=CC1CC(C2CC2)OC1=O 383.9
ΔH = 884.6 - 657.4 = 227.2 kJ/mol